# Reaction enthalpies from bond strengths, computed (isolated molecules, 298.15 K, bond dissociation enthalpies in kcal/mol, ±0.5 kcal/mol)

CC(=O)NN1CCC(O)C1 + CCl -> CNC(C)=O + OC1CCN(Cl)C1; broken N-N in CC(=O)NN1CCC(O)C1 72.6, C-Cl in CCl 83.6; formed N-C in CNC(C)=O 94.3, N-Cl in OC1CCN(Cl)C1 55.9; ΔH 156.2 - 150.2 = 6.0 kcal/mol

O=C(O)C(NC1CC1)C(F)F + F -> O=C(O)F + FC(F)CNC1CC1; broken C-C in O=C(O)C(NC1CC1)C(F)F 83.6, F-H in F 136.3; formed C-F in O=C(O)F 121.6, C-H in FC(F)CNC1CC1 92.7; ΔH 219.9 - 214.3 = 5.6 kcal/mol

CC(=O)NCC(N)CC(C)(C)C + Br -> CC(=O)Br + CC(C)(C)CC(N)CN; broken C-N in CC(=O)NCC(N)CC(C)(C)C 97.2, Br-H in Br 87.2; formed C-Br in CC(=O)Br 69.3, N-H in CC(C)(C)CC(N)CN 100.7; ΔH 184.4 - 170.0 = 14.4 kcal/mol